Calculated electron affinities of radicals (isolated molecules, 298.15 K, from a machine-learned potential, ±0.4 kcal/mol):

{"radical": "C1CC[N]CC1", "anion": "C1CC[N-]CC1", "electron_affinity_kcal_per_mol": 17.3}